**Tautomeric equilibria (calculated, isolated molecules, 298.15 K, ±0.3 to 0.7 kcal/mol)**

| tautomer A | tautomer B | ΔH (A to B) (kcal/mol) | ΔG (A to B) (kcal/mol) |
| --- | --- | --- | --- |
| OC(=Cc1ccccc1)Nc1cccc(Br)c1 | O=C(Cc1ccccc1)Nc1cccc(Br)c1 | -21.5 | -22.0 |
| OC(Cc1ccccc1)=Nc1cccc(Br)c1 | O=C(Cc1ccccc1)Nc1cccc(Br)c1 | -11.1 | -11.6 |
| CC(C)(C)c1cc(=S)o[nH]1 | CC(C)(C)c1cc(S)on1 | -8.5 | -9.4 |
| CC(C)(C)C1=NOC(=S)C1 | CC(C)(C)c1cc(S)on1 | -4.9 | -5.4 |
| N=C(CCl)OC=C(O)O | N=C(CCl)OCC(=O)O | -23.6 | -24.0 |
| NC(O)=CC(=O)F | NC(=O)CC(=O)F | -4.9 | -6.0 |
| N=C(O)C=C(O)F | NC(=O)CC(=O)F | -27.0 | -28.2 |
| NC(=O)C=C(O)F | NC(=O)CC(=O)F | -8.2 | -9.0 |
| N=C(O)CC(=O)F | NC(=O)CC(=O)F | -12.5 | -12.8 |
| COC(=O)c1ncc(F)[nH]1 | COC(=O)c1nc(F)c[nH]1 | -4.5 | -4.4 |
| COC(=O)C1N=CC(F)=N1 | COC(=O)c1nc(F)c[nH]1 | -17.9 | -17.7 |
| COC(O)=C1N=CC(F)=N1 | COC(=O)c1nc(F)c[nH]1 | -20.4 | -21.0 |
| C=C(S)OCc1ccncc1 | CC(=S)OCc1ccncc1 | -14.3 | -14.8 |
| C=C(O)Oc1nc(-c2ccccc2)cs1 | CC(=O)Oc1nc(-c2ccccc2)cs1 | -20.6 | -21.5 |
| COC(O)=NCN | COC(=O)NCN | -17.5 | -18.6 |
| CSc1cccc(CC=CO)c1 | CSc1cccc(CCC=O)c1 | -9.1 | -9.2 |
| Cc1ccc(N2C(=O)CC(O)=NC2=O)cc1 | Cc1ccc(N2C(=O)CC(=O)NC2=O)cc1 | -13.7 | -13.8 |
| Cc1ccc(-n2c(O)nc(O)cc2=O)cc1 | Cc1ccc(N2C(=O)CC(=O)NC2=O)cc1 | -14.8 | -15.8 |
| Cc1ccc(-n2c(O)cc(=O)nc2O)cc1 | Cc1ccc(N2C(=O)CC(=O)NC2=O)cc1 | -27.3 | -28.1 |
| Cc1ccc(-n2c(O)cc(=O)[nH]c2=O)cc1 | Cc1ccc(N2C(=O)CC(=O)NC2=O)cc1 | -8.6 | -9.3 |
| C#CC=CC=[N+]([O-])O | C#CC=CC[N+](=O)[O-] | -5.0 | -5.1 |